Calculated reaction enthalpies from bond strengths (gas phase, 298.15 K, bond dissociation enthalpies in kJ/mol, ±2 kJ/mol):

O=CCC(O)C(F)(F)F + Cl (hydrogen chloride) -> O=CCC(Cl)C(F)(F)F + O (water)
Broken: C-O in O=CCC(O)C(F)(F)F 402, Cl-H in Cl (hydrogen chloride) 431
Formed: C-Cl in O=CCC(Cl)C(F)(F)F 339, O-H in O (water) 496
ΔH = 833 - 835 = -2 kJ/mol

O=CCC(O)C(F)F + F (hydrogen fluoride) -> OC(F)C(F)F + CC=O (acetaldehyde)
Broken: C-C in O=CCC(O)C(F)F 345, F-H in F (hydrogen fluoride) 570
Formed: C-F in OC(F)C(F)F 485, C-H in CC=O (acetaldehyde) 399
ΔH = 915 - 884 = 31 kJ/mol

O=CCC(O)C1CC1 + OO (hydrogen peroxide) -> O=C(O)CC(O)C1CC1 + O (water)
Broken: C-H in O=CCC(O)C1CC1 376, O-O in OO (hydrogen peroxide) 210
Formed: C-O in O=C(O)CC(O)C1CC1 462, H-O in O (water) 496
ΔH = 586 - 958 = -372 kJ/mol